Computed tautomers (gas phase, 298.15 K, machine-learned potential, ±0.02 eV)

tautomer A                       tautomer B                       ΔH (A to B) (eV)  ΔG (A to B) (eV)
ON=C(Cc1ccccc1)c1ccccc1          O=NC(Cc1ccccc1)c1ccccc1          0.774             0.739
ON=C(Cc1ccco1)Oc1ccccc1          O=NC(Cc1ccco1)Oc1ccccc1          0.715             0.719
O=[N+]([O-])c1ccc(CC(Cl)=NO)cc1  O=NC(Cl)Cc1ccc([N+](=O)[O-])cc1  0.776             0.774
OCCCC(O)=NO                      O=NC(O)CCCO                      1.028             1.032
OCCC=C(O)NO                      O=NC(O)CCCO                      0.213             0.217
O=C(CCCO)NO                      O=NC(O)CCCO                      1.110             1.109